**Geometry and vibrations (calculated, gas phase, Å, at the energy minimum)**

**NC[C@]1(Sc2cccc(NC(=O)Nc3nnn[nH]3)c2)CCO1, C12H15N7O2S**

37
NC[C@]1(Sc2cccc(NC(=O)Nc3nnn[nH]3)c2)CCO1 C12H15N7O2S
N 0.156 -1.690 -0.257
C -0.469 -2.125 0.997
C -1.346 -1.078 1.664
S -2.901 -0.670 0.773
C -2.310 -0.068 -0.781
C -2.818 -0.590 -1.969
C -2.298 -0.166 -3.190
C -1.223 0.713 -3.233
C -0.718 1.232 -2.042
N 0.408 2.085 -2.051
C 1.559 1.933 -1.325
O 2.466 2.749 -1.396
N 1.630 0.814 -0.527
C 2.718 0.573 0.271
N 2.836 -0.472 1.066
N 4.047 -0.318 1.673
N 4.637 0.753 1.281
N 3.808 1.336 0.387
C -1.310 0.901 -0.831
C -0.601 0.083 2.354
C -1.079 -0.570 3.655
O -1.790 -1.603 2.923
H 0.998 -2.235 -0.398
H -0.458 -1.876 -1.040
H -1.067 -3.033 0.890
H 0.331 -2.332 1.709
H -3.598 -1.338 -1.934
H -2.698 -0.567 -4.110
H -0.765 0.981 -4.176
H 0.473 2.814 -2.741
H 0.932 0.056 -0.517
H 4.001 2.195 -0.102
H -0.945 1.356 0.076
H 0.473 0.074 2.187
H -1.015 1.069 2.174
H -1.764 0.019 4.261
H -0.300 -1.003 4.280

Harmonic vibrations (cm^-1): 29, 31, 42, 53, 65, 84, 104, 109, 115, 152, 183, 216, 228, 239, 251, 286, 326, 339, 352, 380, 395, 398, 417, 432, 446, 463, 470, 542, 587, 630, 650, 654, 704, 725, 740, 755, 757, 800, 804, 821, 848, 873, 894, 915, 919, 924, 943, 973, 979, 993, 1004, 1015, 1019, 1024, 1044, 1051, 1081, 1088, 1097, 1116, 1125, 1143, 1170, 1181, 1215, 1234, 1254, 1260, 1263, 1274, 1294, 1326, 1338, 1342, 1361, 1363, 1426, 1434, 1459, 1472, 1485, 1496, 1522, 1535, 1593, 1623, 1639, 1648, 1659, 1744, 3033, 3068, 3091, 3094, 3123, 3162, 3186, 3188, 3196, 3208, 3224, 3488, 3574, 3630, 3635
Zero-point energy: 756 kJ/mol
Entropy at 298.15 K (vibrations below 60 cm^-1 counted as 60): 606.1 J/(mol K)
Rotational constants (GHz): 0.343, 0.239, 0.160

**NC[C@]1([N+](=O)[O-])CCO[C@@H]1SC(=O)O, C6H10N2O5S**

24
NC[C@]1([N+](=O)[O-])CCO[C@@H]1SC(=O)O C6H10N2O5S
N -0.048 2.856 0.982
C -0.110 1.411 1.165
C 0.208 0.716 -0.149
N 1.567 1.236 -0.618
O 2.439 1.306 0.238
O 1.710 1.531 -1.788
C -0.812 0.882 -1.266
C -0.604 -0.363 -2.139
O 0.337 -1.200 -1.442
C 0.379 -0.808 -0.110
S -0.976 -1.541 0.892
C -0.206 -3.110 1.166
O 0.911 -3.422 0.868
O -1.083 -3.913 1.792
H 0.909 3.176 1.053
H -0.568 3.325 1.709
H -1.128 1.139 1.437
H 0.555 1.029 1.943
H -0.674 1.811 -1.805
H -1.803 0.885 -0.813
H -0.160 -0.131 -3.102
H -1.532 -0.915 -2.284
H 1.312 -1.148 0.331
H -0.625 -4.751 1.940

Harmonic vibrations (cm^-1): 32, 57, 66, 83, 108, 125, 131, 157, 203, 230, 254, 321, 337, 363, 407, 455, 494, 517, 519, 576, 639, 694, 720, 728, 770, 795, 839, 862, 885, 921, 934, 960, 1015, 1071, 1096, 1112, 1142, 1164, 1201, 1219, 1245, 1254, 1296, 1328, 1343, 1349, 1361, 1385, 1402, 1430, 1481, 1496, 1525, 1606, 1672, 1797, 3042, 3065, 3083, 3110, 3137, 3140, 3172, 3516, 3604, 3765
Zero-point energy: 477 kJ/mol
Entropy at 298.15 K (vibrations below 60 cm^-1 counted as 60): 500.5 J/(mol K)
Rotational constants (GHz): 1.080, 0.411, 0.388

**NC[C@]1([N+](=O)[O-])NCOC[C@@H]1N, C5H12N4O3**

24
NC[C@]1([N+](=O)[O-])NCOC[C@@H]1N C5H12N4O3
N -0.695 -1.296 2.369
C -1.126 -1.108 0.989
C -0.070 -0.320 0.221
N 1.161 -1.312 0.162
O 2.075 -1.124 0.947
O 1.099 -2.243 -0.627
N 0.261 0.872 0.891
C 1.251 1.703 0.233
O 0.811 2.043 -1.059
C 0.644 0.867 -1.833
C -0.455 -0.007 -1.230
N -1.763 0.633 -1.217
H -0.041 -2.063 2.453
H -1.485 -1.510 2.959
H -2.027 -0.502 0.974
H -1.325 -2.033 0.442
H 0.435 0.706 1.873
H 1.355 2.628 0.794
H 2.227 1.205 0.159
H 1.593 0.318 -1.890
H 0.366 1.186 -2.835
H -0.524 -0.942 -1.782
H -2.101 0.736 -2.164
H -1.665 1.564 -0.828

Harmonic vibrations (cm^-1): 55, 115, 135, 167, 193, 206, 252, 262, 290, 321, 353, 360, 379, 445, 513, 522, 576, 632, 694, 728, 794, 824, 844, 869, 880, 931, 970, 979, 1026, 1073, 1092, 1102, 1150, 1152, 1197, 1216, 1235, 1274, 1298, 1330, 1339, 1366, 1371, 1395, 1409, 1424, 1441, 1497, 1502, 1505, 1538, 1593, 1653, 1671, 2983, 2995, 3034, 3110, 3114, 3132, 3150, 3496, 3519, 3554, 3586, 3611
Zero-point energy: 529 kJ/mol
Entropy at 298.15 K (vibrations below 60 cm^-1 counted as 60): 434.7 J/(mol K)
Rotational constants (GHz): 1.293, 0.879, 0.804

**NC[C@]12C[C@H](B(O)O)[C@@]1(F)CCCN2B(O)O, C8H17B2FN2O4**

34
NC[C@]12C[C@H](B(O)O)[C@@]1(F)CCCN2B(O)O C8H17B2FN2O4
N -0.422 1.347 -2.372
C -0.475 -0.034 -1.872
C -0.250 -0.172 -0.364
C -1.034 0.839 0.511
C 0.288 1.518 0.960
B 0.480 3.031 0.531
O 1.128 3.863 1.401
O 0.002 3.537 -0.630
C 1.086 0.477 0.150
F 1.798 1.068 -0.912
C 2.096 -0.369 0.898
C 1.464 -1.596 1.531
C 0.701 -2.343 0.452
N -0.453 -1.572 0.013
B -1.747 -2.135 0.047
O -1.889 -3.442 0.470
O -2.816 -1.352 -0.344
H -1.012 1.437 -3.187
H 0.522 1.571 -2.656
H -1.473 -0.422 -2.065
H 0.241 -0.686 -2.381
H -1.578 0.351 1.315
H -1.719 1.473 -0.048
H 0.489 1.411 2.027
H 1.193 4.748 1.036
H -0.345 2.840 -1.221
H 2.836 -0.705 0.169
H 2.611 0.261 1.625
H 2.240 -2.232 1.958
H 0.778 -1.324 2.337
H 0.340 -3.302 0.813
H 1.377 -2.541 -0.388
H -2.787 -3.769 0.448
H -3.669 -1.773 -0.255

Harmonic vibrations (cm^-1): 55, 71, 79, 94, 118, 132, 166, 181, 218, 233, 261, 270, 280, 302, 311, 344, 357, 379, 400, 417, 433, 451, 484, 494, 531, 560, 574, 600, 635, 650, 665, 711, 748, 795, 853, 880, 898, 911, 922, 948, 955, 978, 984, 1014, 1022, 1038, 1042, 1051, 1068, 1094, 1098, 1149, 1152, 1178, 1197, 1213, 1226, 1244, 1252, 1272, 1273, 1293, 1320, 1322, 1356, 1378, 1378, 1386, 1405, 1412, 1429, 1448, 1485, 1489, 1494, 1496, 1513, 1526, 1649, 2988, 3023, 3038, 3039, 3069, 3082, 3087, 3095, 3120, 3136, 3143, 3471, 3518, 3602, 3846, 3906, 3914
Zero-point energy: 740 kJ/mol
Entropy at 298.15 K (vibrations below 60 cm^-1 counted as 60): 535.3 J/(mol K)
Rotational constants (GHz): 0.769, 0.353, 0.307